Computed reaction enthalpies from bond strengths (isolated molecules, 298.15 K, bond dissociation enthalpies in kcal/mol, machine-learned potential, ±0.6 kcal/mol):

CS(=O)(=O)c1cccc(C#N)n1 + OO (hydrogen peroxide) -> CS(=O)(=O)c1cccc(O)n1 + N#CO
Broken: C-C in CS(=O)(=O)c1cccc(C#N)n1 125.5, O-O in OO (hydrogen peroxide) 50.1
Formed: C-O in CS(=O)(=O)c1cccc(O)n1 115.8, C-O in N#CO 117.6
ΔH = 175.6 - 233.4 = -57.8 kcal/mol